# Isomers (calculated, isolated molecules, 298.15 K)

## C4H7NO (±0.16 kcal/mol)

| isomer | ΔH relative to the lowest isomer listed (kcal/mol) |
| --- | --- |
| N/C=C\[C@@H]1CO1 | 0.0 |
| N/C=C/[C@@H]1CO1 | 1.7 |

## C8H10BrN7O3S (±0.3 kcal/mol)

| isomer | ΔH relative to the lowest isomer listed (kcal/mol) |
| --- | --- |
| O=C(O)[C@@]1(/C=N/O)CC[C@@](Br)(/N=N/c2nn[nH]n2)CS1 | 0.0 |
| O=C(O)[C@@]1(/C=N/O)CC[C@](Br)(/N=N/c2nn[nH]n2)CS1 | 0.9 |

## C16H17N3S2 (±0.3 kcal/mol)

| isomer | ΔH relative to the lowest isomer listed (kcal/mol) |
| --- | --- |
| c1cc2cnncc2cc1N[C@@H]1CS[C@H]2S[C@@H]3CCC[C@@]213 | 0.0 |
| c1cc2cnncc2cc1N[C@@H]1CS[C@@H]2S[C@H]3CCC[C@@]231 | 1.0 |
| c1cc2cnncc2cc1N[C@@H]1CS[C@@H]2S[C@@H]3CCC[C@]213 | 25.9 |

## C16H24N2 (±0.8 kcal/mol)

| isomer | ΔH relative to the lowest isomer listed (kcal/mol) |
| --- | --- |
| c1ccc(N[C@@H]2CCN[C@@H]3CCCCC[C@H]32)cc1 | 0.0 |
| Cc1cccc(C(C)C)c1/N=C/[C@@H]1CCCNC1 | 5.6 |
| c1ccc(CN[C@@H]2C[C@H]3CCCCN[C@H]3C2)cc1 | 8.5 |
| c1cc(CNC2CCCCCCC2)c2c(n1)CC2 | 34.3 |